**Bond strengths of CC(C)(C)CC(=O)c1cccc(C=O)c1 (calculated, gas phase, 298.15 K, ±3 kJ/mol)**

bond	radicals formed	bond dissociation enthalpy (kJ/mol)
C-C	[CH3] + C[C](C)CC(=O)c1cccc(C=O)c1	359.9
C-C	C[C](C)C + [CH2]C(=O)c1cccc(C=O)c1	336.4
C-C	[CH2]C(C)(C)C + O=[C]c1cccc(C=O)c1	353.7
C-C	CC(C)(C)C[C]=O + O=Cc1c[c]ccc1	404.4
C-C	CC(C)(C)CC(=O)c1c[c]ccc1 + [CH]=O	413.8
C-H	[CH2]C(C)(C)CC(=O)c1cccc(C=O)c1 + [H]	429.2
C-H	CC(C)(C)[CH]C(=O)c1cccc(C=O)c1 + [H]	385.8
C-H	CC(C)(C)CC(=O)c1[c]ccc(C=O)c1 + [H]	467.5
C-H	CC(C)(C)CC(=O)c1c[c]cc(C=O)c1 + [H]	473.0
C-H	CC(C)(C)CC(=O)c1cc[c]c(C=O)c1 + [H]	475.0
C-H	CC(C)(C)CC(=O)c1cccc([C]=O)c1 + [H]	381.3
C-H	CC(C)(C)CC(=O)c1[c]c(C=O)ccc1 + [H]	470.0